# Reaction thermochemistry (calculated, isolated molecules, 298.15 K, from a machine-learned potential, ±3 kJ/mol)

reaction: type; ΔH (kJ/mol)
OCCc1nccc(Cl)c1Oc1ccccc1 + Cl ⇌ OCCc1ncccc1Oc1ccccc1 + ClCl: reverse of the chlorination of the aromatic ring; 117.6
O=[N+]([O-])c1ccccc1Oc1cccnc1CCO + O ⇌ OCCc1ncccc1Oc1ccccc1 + O[N+](=O)[O-]: reverse of the nitration of the aromatic ring with nitric acid; 106.2
O=[N+]([O-])c1cccnc1CO + O ⇌ OCc1ccccn1 + O[N+](=O)[O-]: reverse of the nitration of the aromatic ring with nitric acid; 109.7
O=Cc1ccccn1 + [H][H] ⇌ OCc1ccccn1: reverse of the loss of hydrogen from the alcohol; -73.3
OC(Cl)c1cccnc1 + Cl ⇌ OCc1cccnc1 + ClCl: reverse of the chlorination of a saturated carbon; 136.5
O=[N+]([O-])c1ccncc1CO + O ⇌ OCc1cccnc1 + O[N+](=O)[O-]: reverse of the nitration of the aromatic ring with nitric acid; 115.4
CO + Cc1cccnc1Br ⇌ OCc1cccnc1Br + C: reverse of the exchange of groups with methane; -17.9
OCc1cc(Cl)cnc1Br + Cl ⇌ OCc1cccnc1Br + ClCl: reverse of the chlorination of the aromatic ring; 117.4
O=Cc1cccnc1CO + [H][H] ⇌ OCc1cccnc1CO: reverse of the loss of hydrogen from the alcohol; -65.5
O=Cc1ncccc1CO + [H][H] ⇌ OCc1cccnc1CO: reverse of the loss of hydrogen from the alcohol; -68.0
Oc1cc(Cl)ccn1 + Cl ⇌ Oc1ccccn1 + ClCl: reverse of the chlorination of the aromatic ring; 121.6
Oc1ncccc1Cl + Cl ⇌ Oc1ccccn1 + ClCl: reverse of the chlorination of the aromatic ring; 111.9